# Enthalpies of homolysis, calculated (isolated molecules, 298.15 K, machine-learned potential, ±0.4 kcal/mol)

## O=C(O)CC=C=CF

bond: radicals formed | enthalpy of homolysis (kcal/mol)
C-O: O=[C]CC=C=CF + hydroxyl radical, [OH] | 109.3
C-C: O=[C]O + [CH2]C=C=CF | 78.3
C-C: [CH2]C(=O)O + [CH]=C=CF | 74.3
C-F: [CH]=C=CCC(=O)O + fluorine atom, [F] | 97.3
O-H: [O]C(=O)CC=C=CF + hydrogen atom, [H] | 110.5
C-H: O=C(O)[CH]C=C=CF + hydrogen atom, [H] | 83.0
C-H: O=C(O)C[C]=C=CF + hydrogen atom, [H] | 88.9
C-H: O=C(O)CC=C=[C]F + hydrogen atom, [H] | 103.1

## O=CC=C=CF

C-C: formyl radical, [CH]=O + [CH]=C=CF | 73.3
C-F: [CH]=C=CC=O + fluorine atom, [F] | 93.9
C-H: O=[C]C=C=CF + hydrogen atom, [H] | 92.1
C-H: O=C[C]=C=CF + hydrogen atom, [H] | 89.9
C-H: O=CC=C=[C]F + hydrogen atom, [H] | 99.2